Isomers, computed (isolated molecules, 298.15 K)

C11H7F3N4O2S (±0.04 eV)

isomer,enthalpy above the lowest of these (eV)
Nc1cc(N)c(C(=O)c2ncc(C(=O)C(F)(F)F)s2)cn1,0.000
CN(c1conn1)c1sc(OC(F)(F)F)c2cccnc12,3.310

C6H9NO4 (±0.009 eV)

isomer,enthalpy above the lowest of these (eV)
CC(=O)N[C@H]1C[C@@H](O)OC1=O,0.000
CC(=O)N[C@H]1C[C@H](O)OC1=O,0.042

C5H8N2 (±0.007 eV)

isomer,enthalpy above the lowest of these (eV)
CC/C=N/CC#N,0.000
CC/C=N\CC#N,0.128